Computed conformers (gas phase, atoms numbered as in the SMILES, hydrogens last, ±0.004 eV)

**S[C@@]12CCC[C@@]1(O[C@@H]1CO[C@@H]3CCCCC[C@@H]3C1)CNCC2**

conformer: shape | energy above the lowest (eV)
1: H23-S1-C2-C3 -24°; C5-C6-O7-C8 63°; C6-O7-C8-C9 -116° | 0.000
2: H23-S1-C2-C3 -24°; C5-C6-O7-C8 96°; C6-O7-C8-C9 -75° | 0.018
3: H23-S1-C2-C3 -26°; C5-C6-O7-C8 66°; C6-O7-C8-C9 -121° | 0.078
4: H23-S1-C2-C3 -23°; C5-C6-O7-C8 60°; C6-O7-C8-C9 -109° | 0.092
5: H23-S1-C2-C3 -24°; C5-C6-O7-C8 42°; C6-O7-C8-C9 -170° | 0.163

**S[C@@]12CCC[C@@]1(O[C@@H]1CO[C@H]3CCCCC[C@@H]3C1)CNCC2**

1: H23-S1-C2-C3 -179°; C5-C6-O7-C8 63°; C6-O7-C8-C9 -114° | 0.000
2: H23-S1-C2-C3 66°; C5-C6-O7-C8 66°; C6-O7-C8-C9 -118° | 0.027
3: H23-S1-C2-C3 -179°; C5-C6-O7-C8 37°; C6-O7-C8-C9 -172° | 0.074
4: H23-S1-C2-C3 70°; C5-C6-O7-C8 35°; C6-O7-C8-C9 -174° | 0.124

**S[C@@]12CCC[C@@]1(O[C@H]1CO[C@@H]3CCCCC[C@@H]3C1)CNCC2**

1: H23-S1-C2-C3 -25°; C5-C6-O7-C8 62°; C6-O7-C8-C9 122°; S1 on C2 axial; C3 on C2 equatorial; C5 on C6 equatorial; O7 on C6 axial; O7 on C8 equatorial; C12 on C11 equatorial; C16 on C17 axial | 0.000
2: H23-S1-C2-C3 -174°; C5-C6-O7-C8 62°; C6-O7-C8-C9 124°; S1 on C2 axial; C3 on C2 equatorial; C5 on C6 equatorial; O7 on C6 axial; O7 on C8 equatorial; C12 on C11 equatorial; C16 on C17 axial | 0.009
3: H23-S1-C2-C3 66°; C5-C6-O7-C8 66°; C6-O7-C8-C9 118° | 0.273
4: H23-S1-C2-C3 -35°; C5-C6-O7-C8 35°; C6-O7-C8-C9 69° | 0.287
5: H23-S1-C2-C3 58°; C5-C6-O7-C8 54°; C6-O7-C8-C9 -91°; S1 on C2 axial; C3 on C2 equatorial; C5 on C6 equatorial; O7 on C6 axial; O7 on C8 equatorial; C12 on C11 equatorial; C16 on C17 axial | 0.289

**S[C@@]12CCCCC[C@@H]1CNCN2**

1: H13-S1-C2-C3 53°; S1 on C2 axial; C3 on C2 equatorial; C7 on C8 axial | 0.000
2: H13-S1-C2-C3 -43°; S1 on C2 axial; C3 on C2 equatorial; C7 on C8 axial | 0.030
3: H13-S1-C2-C3 68°; S1 on C2 axial; C3 on C2 equatorial; C7 on C8 axial | 0.068
4: H13-S1-C2-C3 68°; S1 on C2 axial; C3 on C2 equatorial; C7 on C8 axial | 0.086
5: H13-S1-C2-C3 -83°; S1 on C2 axial; C3 on C2 equatorial; C7 on C8 axial | 0.113

**S[C@@]12CCCCC[C@H]1CNCN2**

1: H13-S1-C2-C3 179°; S1 on C2 axial; C3 on C2 equatorial; C7 on C8 equatorial | 0.000
2: H13-S1-C2-C3 -83°; S1 on C2 axial; C3 on C2 equatorial; C7 on C8 equatorial | 0.098
3: H13-S1-C2-C3 63°; S1 on C2 axial; C3 on C2 equatorial; C7 on C8 equatorial | 0.155
4: H13-S1-C2-C3 62°; S1 on C2 axial; C3 on C2 equatorial; C7 on C8 equatorial | 0.169
5: H13-S1-C2-C3 178°; S1 on C2 axial; C3 on C2 equatorial; C7 on C8 equatorial | 0.204

**S[C@@]12CCN[C@@H]1NCS2**

conformer: shape; energy above the lowest (eV)
1: H10-S1-C2-C3 -47°; 0.000
2: H10-S1-C2-C3 81°; 0.054
3: H10-S1-C2-C3 -54°; 0.073
4: H10-S1-C2-C3 -53°; 0.174
5: H10-S1-C2-C3 -176°; 0.204

19
S[C@@]12CCN[C@@H]1NCS2 conformer 1, 0.000 eV
S -1.412 0.802 2.206
C -0.284 0.153 0.945
C 0.019 -1.341 1.038
C 0.555 -1.642 -0.352
N -0.344 -0.863 -1.206
C -0.791 0.342 -0.522
N -0.252 1.554 -1.105
C 1.125 1.674 -0.697
S 1.224 1.170 1.071
H -2.333 -0.168 2.097
H 0.714 -1.575 1.839
H -0.911 -1.889 1.202
H 1.603 -1.330 -0.421
H 0.492 -2.701 -0.598
H 0.023 -0.650 -2.121
H -1.879 0.422 -0.536
H -0.782 2.343 -0.753
H 1.752 1.007 -1.285
H 1.483 2.694 -0.801

19
S[C@@]12CCN[C@@H]1NCS2 conformer 2, 0.054 eV
S 0.078 1.889 -1.944
C -0.173 0.468 -0.838
C 0.188 -0.889 -1.445
C 0.526 -1.709 -0.210
N 1.289 -0.752 0.592
C 0.809 0.603 0.374
N 0.130 1.156 1.530
C -1.179 0.559 1.610
S -1.841 0.456 -0.106
H -1.065 1.759 -2.625
H -0.619 -1.308 -2.041
H 1.073 -0.773 -2.070
H -0.394 -2.051 0.277
H 1.136 -2.579 -0.448
H 1.331 -0.967 1.577
H 1.635 1.274 0.125
H 0.040 2.157 1.402
H -1.111 -0.447 2.020
H -1.851 1.155 2.220

19
S[C@@]12CCN[C@@H]1NCS2 conformer 3, 0.073 eV
S -0.444 -1.557 1.887
C 0.362 -0.489 0.649
C 0.802 -1.257 -0.602
C -0.440 -1.206 -1.476
N -0.901 0.171 -1.283
C -0.625 0.594 0.076
N 0.001 1.905 0.097
C 0.761 1.999 1.309
S 1.684 0.404 1.501
H -1.369 -2.084 1.069
H 1.609 -0.706 -1.085
H 1.141 -2.265 -0.377
H -1.172 -1.955 -1.150
H -0.219 -1.388 -2.526
H -1.865 0.311 -1.542
H -1.508 0.631 0.718
H 0.611 1.961 -0.712
H 1.475 2.816 1.282
H 0.098 2.116 2.164

19
S[C@@]12CCN[C@@H]1NCS2 conformer 4, 0.174 eV
S 0.138 1.485 2.135
C -0.339 0.715 0.560
C 0.401 1.300 -0.651
C 1.705 0.502 -0.699
N 1.419 -0.754 0.016
C 0.063 -0.779 0.491
N -0.893 -1.467 -0.377
C -2.197 -1.074 0.089
S -2.146 0.754 0.437
H 1.458 1.299 1.980
H 0.550 2.373 -0.563
H -0.197 1.112 -1.543
H 2.026 0.323 -1.725
H 2.512 1.036 -0.194
H 1.680 -1.592 -0.476
H -0.016 -1.235 1.480
H -0.764 -1.138 -1.328
H -2.432 -1.590 1.016
H -2.968 -1.270 -0.649